Conformers (computed, gas phase, atoms numbered as in the SMILES, hydrogens last, from a machine-learned potential, ±0.1 kcal/mol):

O=C(Nc1ccnc2nn[nH]c12)[C@H]1NCC[C@H]2NCC[C@@]21F

conformer	shape	relative energy (kcal/mol)
1	O1-C2-N3-C4 -1°; C2-N3-C4-C5 -177°; O1-C2-C13-N14 -162°; C2 on C13 equatorial; N18 on C17 equatorial; C20 on C21 equatorial; F22 on C21 axial; hydrogen bond N3-H···N14 2.06 Å; hydrogen bond N11-H···O1 1.95 Å	0.00
2	O1-C2-N3-C4 1°; C2-N3-C4-C5 173°; O1-C2-C13-N14 156°; C2 on C13 equatorial; N18 on C17 equatorial; C20 on C21 equatorial; F22 on C21 axial; hydrogen bond N3-H···N14 2.15 Å; hydrogen bond N11-H···O1 1.94 Å	2.76
3	O1-C2-N3-C4 -2°; C2-N3-C4-C5 175°; O1-C2-C13-N14 -30°; C2 on C13 equatorial; N18 on C17 equatorial; C20 on C21 equatorial; F22 on C21 axial; hydrogen bond N11-H···O1 1.95 Å	4.79
4	O1-C2-N3-C4 0°; C2-N3-C4-C5 4°; O1-C2-C13-N14 -162°; C2 on C13 equatorial; N18 on C17 equatorial; C20 on C21 equatorial; F22 on C21 axial; hydrogen bond N3-H···N14 2.06 Å	5.08

O=C(Nc1ccnc2nn[nH]c12)[C@H]1NCC[C@@H]2NCC[C@]21F

conformer	shape	relative energy (kcal/mol)
1	O1-C2-N3-C4 0°; C2-N3-C4-C5 175°; O1-C2-C13-N14 -158°; C2 on C13 axial; N18 on C17 equatorial; C20 on C21 equatorial; F22 on C21 axial; hydrogen bond N3-H···N14 2.03 Å; hydrogen bond N11-H···O1 1.95 Å	0.00
2	O1-C2-N3-C4 -1°; C2-N3-C4-C5 -178°; O1-C2-C13-N14 158°; hydrogen bond N3-H···N14 2.06 Å; hydrogen bond N11-H···O1 1.95 Å	2.71
3	O1-C2-N3-C4 0°; C2-N3-C4-C5 -177°; O1-C2-C13-N14 161°; hydrogen bond N3-H···N14 2.04 Å; hydrogen bond N11-H···O1 1.95 Å	4.30
4	O1-C2-N3-C4 0°; C2-N3-C4-C5 -2°; O1-C2-C13-N14 -154°; C2 on C13 axial; N18 on C17 equatorial; C20 on C21 equatorial; F22 on C21 axial; hydrogen bond N3-H···N14 2.04 Å	4.75
5	O1-C2-N3-C4 0°; C2-N3-C4-C5 1°; O1-C2-C13-N14 -153°; C2 on C13 axial; N18 on C17 equatorial; C20 on C21 equatorial; F22 on C21 axial; hydrogen bond N3-H···N14 2.04 Å	4.96

CC(C)(C)CC(=O)c1nnsn1

conformer	shape	relative energy (kcal/mol)
1	C1-C2-C5-C6 66°; C2-C5-C6-O7 -84°; C5-C6-C8-N9 11°	0.00
2	C1-C2-C5-C6 180°; C2-C5-C6-O7 0°; C5-C6-C8-N9 -1°	0.41

NCCNC(=O)c1cccc(CN)c1

conformer	shape	relative energy (kcal/mol)
1	H15-N1-C2-C3 71°; N1-C2-C3-N4 56°; C2-C3-N4-C5 164°; C3-N4-C5-O6 -4°; N4-C5-C7-C8 21°	0.00
2	H15-N1-C2-C3 -171°; N1-C2-C3-N4 55°; C2-C3-N4-C5 170°; C3-N4-C5-O6 -6°; N4-C5-C7-C8 -159°	0.17
3	H15-N1-C2-C3 -72°; N1-C2-C3-N4 -56°; C2-C3-N4-C5 -165°; C3-N4-C5-O6 5°; N4-C5-C7-C8 -21°	0.69
4	H15-N1-C2-C3 -73°; N1-C2-C3-N4 -55°; C2-C3-N4-C5 -158°; C3-N4-C5-O6 4°; N4-C5-C7-C8 -19°	0.72
5	H15-N1-C2-C3 169°; N1-C2-C3-N4 59°; C2-C3-N4-C5 81°; C3-N4-C5-O6 0°; N4-C5-C7-C8 160°	0.74

N#Cc1ccc([C@H]2C[C@H]2c2ccncc2)cc1

conformer	shape	relative energy (kcal/mol)
1	C5-C6-C7-C8 -141°; C8-C9-C10-C11 -163°	0.00
2	C5-C6-C7-C8 -19°; C8-C9-C10-C11 -39°	0.22
3	C5-C6-C7-C8 -169°; C8-C9-C10-C11 -14°	0.65

O=C(/C=C\CCl)OCCc1ccccc1

conformer	shape	relative energy (kcal/mol)
1	O1-C2-C3-C4 27°; C3-C4-C5-Cl6 141°; O1-C2-O7-C8 -8°; C2-O7-C8-C9 -97°; O7-C8-C9-C10 60°	0.00
2	O1-C2-C3-C4 11°; C3-C4-C5-Cl6 137°; O1-C2-O7-C8 -1°; C2-O7-C8-C9 -81°; O7-C8-C9-C10 -177°	0.94
3	O1-C2-C3-C4 9°; C3-C4-C5-Cl6 140°; O1-C2-O7-C8 1°; C2-O7-C8-C9 83°; O7-C8-C9-C10 178°	1.01
4	O1-C2-C3-C4 8°; C3-C4-C5-Cl6 132°; O1-C2-O7-C8 -2°; C2-O7-C8-C9 -79°; O7-C8-C9-C10 -57°	1.20
5	O1-C2-C3-C4 10°; C3-C4-C5-Cl6 137°; O1-C2-O7-C8 1°; C2-O7-C8-C9 173°; O7-C8-C9-C10 -65°	1.41